Conformers, computed (isolated molecules, atoms numbered as in the SMILES, hydrogens last, from a machine-learned potential, ±0.1 kcal/mol):

C=C[C@H](OC/C=C\CN)Oc1ccccc1:

| conformer | shape | ΔE (kcal/mol) |
| --- | --- | --- |
| 1 | C1-C2-C3-O4 -19°; C2-C3-O4-C5 166°; C3-O4-C5-C6 86°; O4-C5-C6-C7 -118°; C6-C7-C8-N9 108° | 0.00 |
| 2 | C1-C2-C3-O4 -20°; C2-C3-O4-C5 -68°; C3-O4-C5-C6 -112°; O4-C5-C6-C7 -111°; C6-C7-C8-N9 -122° | 1.02 |
| 3 | C1-C2-C3-O4 130°; C2-C3-O4-C5 167°; C3-O4-C5-C6 85°; O4-C5-C6-C7 -134°; C6-C7-C8-N9 -64° | 1.25 |
| 4 | C1-C2-C3-O4 -116°; C2-C3-O4-C5 172°; C3-O4-C5-C6 -177°; O4-C5-C6-C7 -131°; C6-C7-C8-N9 125° | 1.31 |
| 5 | C1-C2-C3-O4 -17°; C2-C3-O4-C5 170°; C3-O4-C5-C6 173°; O4-C5-C6-C7 -90°; C6-C7-C8-N9 -127° | 1.33 |

CC#CCC1CC1:

| conformer | shape | ΔE (kcal/mol) |
| --- | --- | --- |
| 1 | C3-C4-C5-C6 36° | 0.00 |
| 2 | C3-C4-C5-C6 85° | 0.39 |

O=C/C=C/C=C/C=C/c1ccncc1:

| conformer | shape | ΔE (kcal/mol) |
| --- | --- | --- |
| 1 | O1-C2-C3-C4 -180°; C3-C4-C5-C6 -180°; C5-C6-C7-C8 -180°; C7-C8-C9-C10 0° | 0.00 |
| 2 | O1-C2-C3-C4 -1°; C3-C4-C5-C6 -180°; C5-C6-C7-C8 -180°; C7-C8-C9-C10 -176° | 1.67 |
| 3 | O1-C2-C3-C4 -179°; C3-C4-C5-C6 -8°; C5-C6-C7-C8 179°; C7-C8-C9-C10 -2° | 2.96 |
| 4 | O1-C2-C3-C4 0°; C3-C4-C5-C6 -180°; C5-C6-C7-C8 -14°; C7-C8-C9-C10 179° | 5.06 |

O=C/C=C/C=C/C=C\c1ccncc1:

| conformer | shape | ΔE (kcal/mol) |
| --- | --- | --- |
| 1 | O1-C2-C3-C4 180°; C3-C4-C5-C6 180°; C5-C6-C7-C8 -180°; C7-C8-C9-C10 90° | 0.00 |
| 2 | O1-C2-C3-C4 -1°; C3-C4-C5-C6 -180°; C5-C6-C7-C8 -177°; C7-C8-C9-C10 -142° | 0.18 |
| 3 | O1-C2-C3-C4 179°; C3-C4-C5-C6 14°; C5-C6-C7-C8 -175°; C7-C8-C9-C10 42° | 1.40 |
| 4 | O1-C2-C3-C4 180°; C3-C4-C5-C6 16°; C5-C6-C7-C8 176°; C7-C8-C9-C10 -40° | 1.40 |
| 5 | O1-C2-C3-C4 -180°; C3-C4-C5-C6 -178°; C5-C6-C7-C8 -36°; C7-C8-C9-C10 -46° | 2.45 |